# Conformers (computed, gas phase, atoms numbered as in the SMILES, hydrogens last, ±0.004 eV)

## COC(=O)C1(CN)CC1

conformer	shape	ΔE (eV)
1	C1-O2-C3-O4 -1°; O2-C3-C5-C6 -180°; C3-C5-C6-N7 65°; C5-C6-N7-H15 56°	0.000
2	C1-O2-C3-O4 1°; O2-C3-C5-C6 -5°; C3-C5-C6-N7 -67°; C5-C6-N7-H15 63°	0.007
3	C1-O2-C3-O4 1°; O2-C3-C5-C6 -180°; C3-C5-C6-N7 -67°; C5-C6-N7-H15 -173°	0.014
4	C1-O2-C3-O4 0°; O2-C3-C5-C6 177°; C3-C5-C6-N7 -176°; C5-C6-N7-H15 -157°	0.073
5	C1-O2-C3-O4 2°; O2-C3-C5-C6 21°; C3-C5-C6-N7 68°; C5-C6-N7-H15 -175°	0.080

## COC(=O)[C@@]1(CN)CCCC[C@H]1C(=O)Nc1ncccn1

conformer	shape	ΔE (eV)
1	C1-O2-C3-O4 -1°; O2-C3-C5-C6 72°; C3-C5-C6-N7 54°; C5-C6-N7-H27 -173°; C11-C12-C13-O14 103°; C3 on C5 equatorial; C6 on C5 axial; C13 on C12 axial	0.000
2	C1-O2-C3-O4 11°; O2-C3-C5-C6 -178°; C3-C5-C6-N7 -69°; C5-C6-N7-H27 -172°; C11-C12-C13-O14 78°; C3 on C5 axial; C6 on C5 equatorial; C13 on C12 equatorial	0.003
3	C1-O2-C3-O4 4°; O2-C3-C5-C6 -99°; C3-C5-C6-N7 -70°; C5-C6-N7-H27 58°; C11-C12-C13-O14 115°; C3 on C5 equatorial; C6 on C5 axial; C13 on C12 axial	0.017
4	C1-O2-C3-O4 1°; O2-C3-C5-C6 -25°; C3-C5-C6-N7 -57°; C5-C6-N7-H27 61°; C11-C12-C13-O14 46°; C3 on C5 equatorial; C6 on C5 axial; C13 on C12 axial	0.037
5	C1-O2-C3-O4 -6°; O2-C3-C5-C6 83°; C3-C5-C6-N7 63°; C5-C6-N7-H27 -49°; C11-C12-C13-O14 108°; C3 on C5 equatorial; C6 on C5 axial; C13 on C12 axial	0.053

## COC(=O)[C@@]1(CN)CCO[C@@H](CO)C1

conformer	shape	ΔE (eV)
1	C1-O2-C3-O4 2°; O2-C3-C5-C6 -169°; C3-C5-C6-N7 62°; C5-C6-N7-H20 -59°; O10-C11-C12-O13 59°; C3 on C5 equatorial; C6 on C5 axial; C12 on C11 equatorial	0.000
2	C1-O2-C3-O4 0°; O2-C3-C5-C6 176°; C3-C5-C6-N7 -65°; C5-C6-N7-H20 58°; O10-C11-C12-O13 -175°; C3 on C5 equatorial; C6 on C5 axial; C12 on C11 equatorial	0.074
3	C1-O2-C3-O4 0°; O2-C3-C5-C6 171°; C3-C5-C6-N7 -61°; C5-C6-N7-H20 -163°; O10-C11-C12-O13 -55°; hydrogen bond O13-H···O10 2.24 Å	0.117
4	C1-O2-C3-O4 -1°; O2-C3-C5-C6 68°; C3-C5-C6-N7 179°; C5-C6-N7-H20 -79°; O10-C11-C12-O13 -59°; C3 on C5 equatorial; C6 on C5 axial; C12 on C11 equatorial; hydrogen bond O13-H···O10 2.27 Å	0.120
5	C1-O2-C3-O4 0°; O2-C3-C5-C6 -84°; C3-C5-C6-N7 -178°; C5-C6-N7-H20 -82°; O10-C11-C12-O13 57°; C3 on C5 equatorial; C6 on C5 axial; C12 on C11 equatorial	0.159

## COC(=O)[C@@]1(CO)C[C@H]2CCC[C@@H](O)[C@@H]2[C@@H]1OC(=O)C1CCC1

conformer	shape	ΔE (eV)
1	C1-O2-C3-O4 1°; O2-C3-C5-C6 177°; C3-C5-C6-O7 -62°; C5-C6-O7-H29 71°; C12-C13-O14-H40 -172°; C8 on C9 equatorial; O14 on C13 equatorial; C16 on C15 equatorial; hydrogen bond O7-H···O4 2.15 Å; hydrogen bond O14-H···O19 1.97 Å	0.000
2	C1-O2-C3-O4 2°; O2-C3-C5-C6 169°; C3-C5-C6-O7 64°; C5-C6-O7-H29 -65°; C12-C13-O14-H40 -171°; C8 on C9 equatorial; O14 on C13 equatorial; C16 on C15 equatorial; hydrogen bond O7-H···O4 2.05 Å	0.138
3	C1-O2-C3-O4 1°; O2-C3-C5-C6 171°; C3-C5-C6-O7 62°; C5-C6-O7-H29 -66°; C12-C13-O14-H40 58°; C8 on C9 equatorial; O14 on C13 equatorial; C16 on C15 equatorial; hydrogen bond O7-H···O4 2.06 Å	0.172
4	C1-O2-C3-O4 3°; O2-C3-C5-C6 105°; C3-C5-C6-O7 -52°; C5-C6-O7-H29 -68°; C12-C13-O14-H40 -58°; C8 on C9 equatorial; O14 on C13 equatorial; C16 on C15 equatorial; hydrogen bond O7-H···O19 1.92 Å	0.190
5	C1-O2-C3-O4 -1°; O2-C3-C5-C6 21°; C3-C5-C6-O7 -67°; C5-C6-O7-H29 58°; C12-C13-O14-H40 -59°; C8 on C9 equatorial; O14 on C13 equatorial; C16 on C15 equatorial	0.224

## COC(=O)[C@@]1(COc2cnc3cncnc3c2)NCCCO1

conformer	shape	ΔE (eV)
1	C1-O2-C3-O4 0°; O2-C3-C5-C6 85°; C3-C5-C6-O7 175°; C5-C6-O7-C8 -93°; C6-O7-C8-C9 175°; C3 on C5 axial; C6 on C5 equatorial	0.000
2	C1-O2-C3-O4 -1°; O2-C3-C5-C6 -148°; C3-C5-C6-O7 59°; C5-C6-O7-C8 -178°; C6-O7-C8-C9 179°	0.036
3	C1-O2-C3-O4 -2°; O2-C3-C5-C6 -57°; C3-C5-C6-O7 -55°; C5-C6-O7-C8 178°; C6-O7-C8-C9 -179°	0.089
4	C1-O2-C3-O4 -1°; O2-C3-C5-C6 35°; C3-C5-C6-O7 175°; C5-C6-O7-C8 -178°; C6-O7-C8-C9 0°; hydrogen bond N18-H···O4 2.15 Å	0.105
5	C1-O2-C3-O4 0°; O2-C3-C5-C6 125°; C3-C5-C6-O7 -60°; C5-C6-O7-C8 -179°; C6-O7-C8-C9 179°	0.116

## COC(=O)C1(COc2nnsn2)CCCCC1

conformer	shape	ΔE (eV)
1	C1-O2-C3-O4 -2°; O2-C3-C5-C6 -84°; C3-C5-C6-O7 70°; C5-C6-O7-C8 -97°; C6-O7-C8-N9 175°; C3 on C5 axial; C6 on C5 equatorial	0.000
2	C1-O2-C3-O4 2°; O2-C3-C5-C6 109°; C3-C5-C6-O7 -60°; C5-C6-O7-C8 178°; C6-O7-C8-N9 -178°; C3 on C5 axial; C6 on C5 equatorial	0.000
3	C1-O2-C3-O4 2°; O2-C3-C5-C6 43°; C3-C5-C6-O7 57°; C5-C6-O7-C8 -179°; C6-O7-C8-N9 178°; C3 on C5 equatorial; C6 on C5 axial	0.025
4	C1-O2-C3-O4 1°; O2-C3-C5-C6 61°; C3-C5-C6-O7 54°; C5-C6-O7-C8 99°; C6-O7-C8-N9 7°; C3 on C5 axial; C6 on C5 equatorial	0.062
5	C1-O2-C3-O4 0°; O2-C3-C5-C6 79°; C3-C5-C6-O7 179°; C5-C6-O7-C8 -180°; C6-O7-C8-N9 0°; C3 on C5 axial; C6 on C5 equatorial	0.066